Conformers, computed (isolated molecules, atoms numbered as in the SMILES, hydrogens last, machine-learned potential, ±0.1 kcal/mol):

CC(=O)Nc1cccc(N(C)C)n1:

| conformer | shape | energy above the lowest (kcal/mol) |
| --- | --- | --- |
| 1 | C1-C2-N4-C5 -177°; C2-N4-C5-C6 0°; C8-C9-N10-C11 164° | 0.00 |
| 2 | C1-C2-N4-C5 -179°; C2-N4-C5-C6 0°; C8-C9-N10-C11 -15° | 0.01 |
| 3 | C1-C2-N4-C5 179°; C2-N4-C5-C6 1°; C8-C9-N10-C11 16° | 0.04 |
| 4 | C1-C2-N4-C5 -1°; C2-N4-C5-C6 -178°; C8-C9-N10-C11 165° | 2.74 |
| 5 | C1-C2-N4-C5 2°; C2-N4-C5-C6 -5°; C8-C9-N10-C11 167° | 3.80 |

COC[C@@H](Br)c1ccc(N)cc1:

| conformer | shape | energy above the lowest (kcal/mol) |
| --- | --- | --- |
| 1 | C1-O2-C3-C4 175°; O2-C3-C4-Br5 173°; C3-C4-C6-C7 121°; C8-C9-N10-H21 26° | 0.00 |
| 2 | C1-O2-C3-C4 96°; O2-C3-C4-Br5 170°; C3-C4-C6-C7 111°; C8-C9-N10-H21 156° | 0.14 |
| 3 | C1-O2-C3-C4 -177°; O2-C3-C4-Br5 64°; C3-C4-C6-C7 119°; C8-C9-N10-H21 156° | 0.31 |
| 4 | C1-O2-C3-C4 -66°; O2-C3-C4-Br5 -176°; C3-C4-C6-C7 148°; C8-C9-N10-H21 157° | 0.66 |
| 5 | C1-O2-C3-C4 178°; O2-C3-C4-Br5 -64°; C3-C4-C6-C7 -61°; C8-C9-N10-H21 -156° | 1.07 |

C[C@@H](Cc1ccc(N)cc1)OC(=O)CN:

| conformer | shape | energy above the lowest (kcal/mol) |
| --- | --- | --- |
| 1 | C1-C2-C3-C4 -69°; C2-C3-C4-C5 104°; C6-C7-N8-H24 156°; C1-C2-O11-C12 156°; C2-O11-C12-O13 -1° | 0.00 |
| 2 | C1-C2-C3-C4 -177°; C2-C3-C4-C5 85°; C6-C7-N8-H24 -27°; C1-C2-O11-C12 87°; C2-O11-C12-O13 -2° | 0.30 |
| 3 | C1-C2-C3-C4 -66°; C2-C3-C4-C5 105°; C6-C7-N8-H24 27°; C1-C2-O11-C12 83°; C2-O11-C12-O13 0° | 0.56 |
| 4 | C1-C2-C3-C4 63°; C2-C3-C4-C5 87°; C6-C7-N8-H24 155°; C1-C2-O11-C12 160°; C2-O11-C12-O13 -2° | 0.77 |
| 5 | C1-C2-C3-C4 -70°; C2-C3-C4-C5 103°; C6-C7-N8-H24 156°; C1-C2-O11-C12 157°; C2-O11-C12-O13 -2° | 1.17 |

F[C@@H]1CC[C@@H](Cl)C[C@@H]1C1CC1:

| conformer | shape | energy above the lowest (kcal/mol) |
| --- | --- | --- |
| 1 | C7-C8-C9-C10 152°; F1 on C2 axial; Cl6 on C5 axial; C9 on C8 equatorial | 0.00 |
| 2 | C7-C8-C9-C10 -70°; F1 on C2 axial; Cl6 on C5 axial; C9 on C8 equatorial | 2.38 |
| 3 | C7-C8-C9-C10 80°; F1 on C2 equatorial; Cl6 on C5 equatorial; C9 on C8 axial | 2.84 |

F[C@@H]1CC[C@@H](Cl)C[C@H]1C1CC1:

| conformer | shape | energy above the lowest (kcal/mol) |
| --- | --- | --- |
| 1 | C7-C8-C9-C10 -82°; F1 on C2 equatorial; Cl6 on C5 equatorial; C9 on C8 equatorial | 0.00 |
| 2 | C7-C8-C9-C10 -29°; F1 on C2 equatorial; Cl6 on C5 equatorial; C9 on C8 equatorial | 1.00 |
| 3 | C7-C8-C9-C10 71°; F1 on C2 equatorial; Cl6 on C5 equatorial; C9 on C8 equatorial | 2.07 |
| 4 | C7-C8-C9-C10 -82° | 4.99 |
| 5 | C7-C8-C9-C10 46° | 6.10 |

F[C@@H]1CC[C@H](Cl)C[C@@H]1C1CC1:

| conformer | shape | energy above the lowest (kcal/mol) |
| --- | --- | --- |
| 1 | C7-C8-C9-C10 152°; F1 on C2 axial; Cl6 on C5 equatorial; C9 on C8 equatorial | 0.00 |
| 2 | C7-C8-C9-C10 -143°; F1 on C2 axial; Cl6 on C5 equatorial; C9 on C8 equatorial | 2.26 |
| 3 | C7-C8-C9-C10 -38°; F1 on C2 axial; Cl6 on C5 equatorial; C9 on C8 equatorial | 2.27 |
| 4 | C7-C8-C9-C10 143°; F1 on C2 equatorial; Cl6 on C5 axial; C9 on C8 axial | 3.78 |
| 5 | C7-C8-C9-C10 -124°; F1 on C2 equatorial; Cl6 on C5 axial; C9 on C8 axial | 6.78 |